**Enthalpies of isomers (computed, gas phase, 298.15 K)**

C15H29N2OPS2 (±4 kJ/mol):

isomer: ΔH relative to the lowest isomer listed (kJ/mol)
CP(C)[C@@]12CCN[C@@]13CCSCN[C@@H]3S[C@@H](C(C)(C)C)O2: 0.0
CN[C@@H]1C[C@@H](SC[C@@H]2CCCOC2)SCN1/C=C/P(C)C: 54.1

C8H12N2S (±2 kJ/mol):

CC(C)(C)c1nccc(S)n1: 0.0
CSc1ccnc(C(C)C)n1: 6.8
CC(C)(C)c1ccc(S)nn1: 103.6
CSc1ccc(C(C)C)nn1: 111.2
CC(C)(C)c1ccnnc1S: 119.5
CN(C)c1nc(C2CC2)cs1: 128.8
CN(C)c1csc(C2CC2)n1: 136.0
C=CCC(C)(C)c1csnn1: 149.7

C15H16ClNO (±3 kJ/mol):

N[C@@](O)(CCc1ccccc1)c1ccc(Cl)cc1: 0.0
Nc1ccc([C@@H](Cl)CCOc2ccccc2)cc1: 34.8
COc1ccc([C@@H](Cl)CCc2ccncc2)cc1: 64.5
COc1ccc(CC[C@@H](Cl)c2ccncc2)cc1: 68.8

C11H9N5O7 (±1.4 kJ/mol):

COC(=O)[C@@]1(C(=O)Oc2ncon2)c2nc[nH]c2C[C@H]1[N+](=O)[O-]: 0.0
COC(=O)[C@@]1(C(=O)Oc2ncon2)c2nc[nH]c2C[C@@H]1[N+](=O)[O-]: 5.4

C17H15F (±3 kJ/mol):

C=C(/C=C/c1ccc(F)cc1)Cc1ccccc1: 0.0
Fc1ccc([C@@H]2C[C@@H]2/C=C/c2ccccc2)cc1: 40.7
Cc1ccc(CC=C=Cc2ccc(F)cc2)cc1: 54.7
Fc1ccc(CC=C=CCc2ccccc2)cc1: 69.2

C15H15BrO (±3 kJ/mol):

Br[C@@H](CCc1ccccc1)Oc1ccccc1: 0.0
Br[C@@H](CCOc1ccccc1)c1ccccc1: 10.6

C12H14O2S (±1 kJ/mol):

COC(=O)c1cccc(/C=C/CSC)c1: 0.0
COC(=O)c1cccc(/C=C\CSC)c1: 8.6

C4H5N3OS2 (±0.8 kJ/mol):

O/N=C/CSc1ncsn1: 0.0
O/N=C\CSc1ncsn1: 2.0